## Conformers (computed, isolated molecules, atoms numbered as in the SMILES, hydrogens last, from a machine-learned potential, ±0.004 eV)

### C#CCC(=O)/N=C\c1ccco1

conformer,shape,ΔE (eV)
1,C2-C3-C4-O5 -151°; C3-C4-N6-C7 -95°; N6-C7-C8-C9 178°,0.000
2,C2-C3-C4-O5 131°; C3-C4-N6-C7 103°; N6-C7-C8-C9 14°,0.010
3,C2-C3-C4-O5 12°; C3-C4-N6-C7 95°; N6-C7-C8-C9 8°,0.032
4,C2-C3-C4-O5 -20°; C3-C4-N6-C7 -94°; N6-C7-C8-C9 -6°,0.033
5,C2-C3-C4-O5 7°; C3-C4-N6-C7 95°; N6-C7-C8-C9 10°,0.034

### Nc1nc(CN/C=N/O)cc(Cl)c1N

conformer,shape,ΔE (eV)
1,H15-N1-C2-N3 14°; N3-C4-C5-N6 37°; C4-C5-N6-C7 -172°; C5-N6-C7-N8 -12°; C7-N8-O9-H21 -178°,0.000
2,H15-N1-C2-N3 14°; N3-C4-C5-N6 66°; C4-C5-N6-C7 73°; C5-N6-C7-N8 14°; C7-N8-O9-H21 177°,0.014
3,H15-N1-C2-N3 -13°; N3-C4-C5-N6 61°; C4-C5-N6-C7 73°; C5-N6-C7-N8 14°; C7-N8-O9-H21 176°,0.017

### OCC[C@@H](O)[C@@H](O)Cc1ccc(C(F)(F)F)cc1

conformer,shape,ΔE (eV)
1,H19-O1-C2-C3 174°; O1-C2-C3-C4 -63°; C2-C3-C4-O5 69°; C3-C4-O5-H25 -40°; C3-C4-C6-O7 -63°; hydrogen bond O5-H···O1 1.91 Å; hydrogen bond O7-H···O5 2.20 Å,0.000
2,H19-O1-C2-C3 72°; O1-C2-C3-C4 -78°; C2-C3-C4-O5 -60°; C3-C4-O5-H25 -151°; C3-C4-C6-O7 -70°; hydrogen bond O1-H···O7 1.91 Å; hydrogen bond O7-H···O5 2.18 Å,0.061
3,H19-O1-C2-C3 -168°; O1-C2-C3-C4 63°; C2-C3-C4-O5 -63°; C3-C4-O5-H25 25°; C3-C4-C6-O7 -73°; hydrogen bond O5-H···O1 1.90 Å,0.081
4,H19-O1-C2-C3 78°; O1-C2-C3-C4 77°; C2-C3-C4-O5 178°; C3-C4-O5-H25 176°; C3-C4-C6-O7 179°,0.083
5,H19-O1-C2-C3 -177°; O1-C2-C3-C4 62°; C2-C3-C4-O5 63°; C3-C4-O5-H25 -158°; C3-C4-C6-O7 -63°; hydrogen bond O7-H···O5 2.25 Å,0.111